**Conformers, calculated (isolated molecules, atoms numbered as in the SMILES, hydrogens last, machine-learned potential, ±0.4 kJ/mol)**

COCc1cc(C(F)F)n[nH]1

conformer: shape | ΔE (kJ/mol)
1: C1-O2-C3-C4 -72°; O2-C3-C4-C5 141°; C5-C6-C7-F8 -59° | 0.0
2: C1-O2-C3-C4 180°; O2-C3-C4-C5 -180°; C5-C6-C7-F8 58° | 0.3
3: C1-O2-C3-C4 64°; O2-C3-C4-C5 62°; C5-C6-C7-F8 53° | 7.5

COCc1cc(CCl)[nH]n1

1: C1-O2-C3-C4 -69°; O2-C3-C4-C5 -56°; C5-C6-C7-Cl8 129° | 0.0
2: C1-O2-C3-C4 68°; O2-C3-C4-C5 60°; C5-C6-C7-Cl8 129° | 0.2
3: C1-O2-C3-C4 177°; O2-C3-C4-C5 -42°; C5-C6-C7-Cl8 132° | 3.1
4: C1-O2-C3-C4 -180°; O2-C3-C4-C5 9°; C5-C6-C7-Cl8 129° | 3.8
5: C1-O2-C3-C4 -70°; O2-C3-C4-C5 87°; C5-C6-C7-Cl8 127° | 6.9

COCc1cc(F)n[nH]1

1: C1-O2-C3-C4 72°; O2-C3-C4-C5 -144° | 0.0
2: C1-O2-C3-C4 -180°; O2-C3-C4-C5 -180° | 0.4
3: C1-O2-C3-C4 65°; O2-C3-C4-C5 62° | 5.9

COCc1cc(N(C)C)[nH]n1

1: C1-O2-C3-C4 66°; O2-C3-C4-C5 58°; C5-C6-N7-C8 -15° | 0.0
2: C1-O2-C3-C4 -66°; O2-C3-C4-C5 -56°; C5-C6-N7-C8 -16° | 0.0
3: C1-O2-C3-C4 177°; O2-C3-C4-C5 -34°; C5-C6-N7-C8 145° | 4.3
4: C1-O2-C3-C4 -69°; O2-C3-C4-C5 86°; C5-C6-N7-C8 -11° | 7.3
5: C1-O2-C3-C4 -68°; O2-C3-C4-C5 87°; C5-C6-N7-C8 153° | 7.5

COCc1cc(O)n[nH]1

1: C1-O2-C3-C4 -71°; O2-C3-C4-C5 142°; C5-C6-O7-H16 -179° | 0.0
2: C1-O2-C3-C4 180°; O2-C3-C4-C5 -180°; C5-C6-O7-H16 180° | 1.2
3: C1-O2-C3-C4 -63°; O2-C3-C4-C5 -63°; C5-C6-O7-H16 -180° | 6.0
4: C1-O2-C3-C4 -71°; O2-C3-C4-C5 142°; C5-C6-O7-H16 2° | 14.0
5: C1-O2-C3-C4 -180°; O2-C3-C4-C5 -180°; C5-C6-O7-H16 0° | 15.3

COCc1cc([S@@](C)=O)n[nH]1

1: C1-O2-C3-C4 72°; O2-C3-C4-C5 -142°; C5-C6-S7-C8 -122° | 0.0
2: C1-O2-C3-C4 180°; O2-C3-C4-C5 177°; C5-C6-S7-C8 -128° | 0.0
3: C1-O2-C3-C4 -71°; O2-C3-C4-C5 139°; C5-C6-S7-C8 -126° | 0.2